Reaction enthalpies from bond strengths (calculated, gas phase, 298.15 K, bond dissociation enthalpies in kJ/mol, ±2 kJ/mol)

O=Cn1ccc(=O)cc1 + ClCl -> O=CCl + O=c1ccn(Cl)cc1: ΔH 54.0 kJ/mol
  broken: C-N in O=Cn1ccc(=O)cc1 338.2, Cl-Cl in ClCl 242.0
  formed: C-Cl in O=CCl 347.1, N-Cl in O=c1ccn(Cl)cc1 179.1